Calculated forces (±0.009 eV/Å), one bond to hydrogen stretched or pressed. Atoms in the order of the SMILES, hydrogens last

molecule                              bond    relaxed length (Å)  length (Å)  force on H, away from its neighbour (eV/Å)  energy above the relaxed shape (eV)
CCC/C=C\CC(C)=O                       C8–H21  1.089               1.308       -3.969                                      0.529
C/C=C/CCl                             C1–H7   1.090               1.417       -4.418                                      0.980
COc1ccc([C@H](O)[C@H](O)Cc2cccs2)cc1  C4–H22  1.080               1.404       -4.815                                      1.047
CC(=C=O)[Si](C)(C)C                   C6–H14  1.092               1.309       -3.939                                      0.524
FCNC(=S)Nc1ccncc1                     C2–H13  1.084               1.194       -2.734                                      0.164
CP(C)[C@H]1CCC=C[C@H]1[N+](=O)[O-]    C1–H15  1.090               1.308       -3.970                                      0.533